Electron affinities of radicals (computed, isolated molecules, 298.15 K, ±0.018 eV):

radical,anion,electron affinity (eV)
[C]#CCNCCl,[C-]#CCNCCl,3.268